# Bond dissociation enthalpies (computed, isolated molecules, 298.15 K, ±0.5 kcal/mol)

## CC(C)(C)c1ccc2cccc(S(C)(=O)=O)c2c1

bond: radicals formed, bond dissociation enthalpy (kcal/mol)
C-C: methyl radical ([CH3]) + C[C](C)c1ccc2cccc(S(C)(=O)=O)c2c1, 75.1
C-C: tert-butyl radical (C[C](C)C) + CS(=O)(=O)c1cccc2cc[c]cc12, 99.7
C-S: CC(C)(C)c1ccc2ccc[c]c2c1 + C[S](=O)=O, 82.7
C-S: CC(C)(C)c1ccc2cccc([S](=O)=O)c2c1 + methyl radical ([CH3]), 72.1
C-H: [CH2]C(C)(C)c1ccc2cccc(S(C)(=O)=O)c2c1 + hydrogen atom ([H]), 102.1
C-H: CC(C)(C)c1[c]cc2cccc(S(C)(=O)=O)c2c1 + hydrogen atom ([H]), 111.6
C-H: CC(C)(C)c1c[c]c2cccc(S(C)(=O)=O)c2c1 + hydrogen atom ([H]), 112.9
C-H: CC(C)(C)c1ccc2[c]ccc(S(C)(=O)=O)c2c1 + hydrogen atom ([H]), 113.1
C-H: CC(C)(C)c1ccc2c[c]cc(S(C)(=O)=O)c2c1 + hydrogen atom ([H]), 113.3
C-H: CC(C)(C)c1ccc2cc[c]c(S(C)(=O)=O)c2c1 + hydrogen atom ([H]), 114.6
C-H: [CH2]S(=O)(=O)c1cccc2ccc(C(C)(C)C)cc12 + hydrogen atom ([H]), 104.3
C-H: CC(C)(C)c1[c]c2c(S(C)(=O)=O)cccc2cc1 + hydrogen atom ([H]), 110.9

## O=CC(CCCl)C(F)(F)F

C-C: formyl radical ([CH]=O) + FC(F)(F)[CH]CCCl, 82.0
C-C: O=C[CH]C(F)(F)F + [CH2]CCl, 85.8
C-C: [CH2]C(C=O)C(F)(F)F + [CH2]Cl, 89.5
C-Cl: [CH2]CC(C=O)C(F)(F)F + chlorine atom ([Cl]), 85.8
C-C: O=C[CH]CCCl + F[C](F)F, 88.2
C-F: O=CC(CCCl)[C](F)F + fluorine atom ([F]), 126.6
C-H: O=[C]C(CCCl)C(F)(F)F + hydrogen atom ([H]), 90.7
C-H: O=C[C](CCCl)C(F)(F)F + hydrogen atom ([H]), 93.4
C-H: O=CC([CH]CCl)C(F)(F)F + hydrogen atom ([H]), 99.9
C-H: O=CC(C[CH]Cl)C(F)(F)F + hydrogen atom ([H]), 98.1

## NC(=O)CC(=O)CCl

C-N: amino radical ([NH2]) + O=[C]CC(=O)CCl, 99.6
C-C: N[C]=O + [CH2]C(=O)CCl, 80.4
C-C: [CH2]C(N)=O + O=[C]CCl, 80.1
C-C: NC(=O)C[C]=O + [CH2]Cl, 79.9
C-Cl: [CH2]C(=O)CC(N)=O + chlorine atom ([Cl]), 74.4
N-H: [NH]C(=O)CC(=O)CCl + hydrogen atom ([H]), 113.2
C-H: NC(=O)[CH]C(=O)CCl + hydrogen atom ([H]), 90.5
C-H: NC(=O)CC(=O)[CH]Cl + hydrogen atom ([H]), 88.8

## NC(CS)Cc1ccccc1

C-N: amino radical ([NH2]) + SC[CH]Cc1ccccc1, 86.9
C-C: N[CH]Cc1ccccc1 + [CH2]S, 78.3
C-S: [CH2]C(N)Cc1ccccc1 + sulfanyl radical ([SH]), 76.8
C-C: N[CH]CS + benzyl radical ([CH2]c1ccccc1), 70.9
C-C: [CH2]C(N)CS + phenyl radical ([c]1ccccc1), 104.3
N-H: [NH]C(CS)Cc1ccccc1 + hydrogen atom ([H]), 101.2
C-H: N[C](CS)Cc1ccccc1 + hydrogen atom ([H]), 90.1
C-H: NC([CH]S)Cc1ccccc1 + hydrogen atom ([H]), 93.3
S-H: NC(C[S])Cc1ccccc1 + hydrogen atom ([H]), 87.1
C-H: NC([CH]c1ccccc1)CS + hydrogen atom ([H]), 90.5
C-H: NC(CS)Cc1[c]cccc1 + hydrogen atom ([H]), 112.4
C-H: NC(CS)Cc1c[c]ccc1 + hydrogen atom ([H]), 112.5
C-H: NC(CS)Cc1cc[c]cc1 + hydrogen atom ([H]), 112.9

## O=C(O)c1cc(F)no1

C-O: O=[C]c1cc(F)no1 + hydroxyl radical ([OH]), 110.1
C-C: O=[C]O + Fc1c[c]on1, 108.2
C-F: O=C(O)c1c[c]no1 + fluorine atom ([F]), 127.5
O-H: [O]C(=O)c1cc(F)no1 + hydrogen atom ([H]), 112.4
C-H: O=C(O)c1[c]c(F)no1 + hydrogen atom ([H]), 124.1

## CN(C)C1CCC(C#N)C1=O

C-N: methyl radical ([CH3]) + C[N]C1CCC(C#N)C1=O, 76.4
C-N: C[N]C + N#CC1CC[CH]C1=O, 69.3
C-C: CN(C)C1CC[CH]C1=O + [C]#N, 109.0
C-H: [CH2]N(C)C1CCC(C#N)C1=O + hydrogen atom ([H]), 93.2
C-H: CN(C)[C]1CCC(C#N)C1=O + hydrogen atom ([H]), 72.3
C-H: CN(C)C1[CH]CC(C#N)C1=O + hydrogen atom ([H]), 98.9
C-H: CN(C)C1C[CH]C(C#N)C1=O + hydrogen atom ([H]), 100.3
C-H: CN(C)C1CC[C](C#N)C1=O + hydrogen atom ([H]), 85.5